## Heats of reaction (computed, isolated molecules, 298.15 K, from a machine-learned potential, ±3 kJ/mol)

reaction: type | ΔH (kJ/mol)
NCc1ccc2cc(O)oc2c1 + chlorine (ClCl) = NCc1ccc2c(Cl)c(O)oc2c1 + hydrogen chloride (Cl): chlorination of the aromatic ring | -110.1
NCc1ccc2cc(O)oc2c1 + chlorine (ClCl) = NCc1cc2oc(O)cc2cc1Cl + hydrogen chloride (Cl): chlorination of the aromatic ring | -124.2
NCc1ccc2cc(O)oc2c1 + nitric acid (O[N+](=O)[O-]) = NCc1cc2oc(O)cc2cc1[N+](=O)[O-] + water (O): nitration of the aromatic ring with nitric acid | -121.7
NCc1ccc2cc(O)oc2c1 + methane (C) = methylamine (CN) + Cc1ccc2cc(O)oc2c1: exchange of groups with methane | 18.4